Calculated bond dissociation enthalpies of O=C1OCCC1CF (isolated molecules, 298.15 K, ±1.9 kJ/mol):

bond	radicals formed	bond dissociation enthalpy (kJ/mol)
C-F	[CH2]C1CCOC1=O + fluorine atom ([F])	471.6
C-H	O=C1OCCC1[CH]F + hydrogen atom ([H])	420.6
C-H	O=C1OC[CH]C1CF + hydrogen atom ([H])	416.5
C-H	O=C1O[CH]CC1CF + hydrogen atom ([H])	408.2
C-H	O=C1OCC[C]1CF + hydrogen atom ([H])	391.4
C-C	O=C1[CH]CCO1 + [CH2]F	362.5